Reaction energies, computed (isolated molecules, 298.15 K, ±3 kJ/mol)

| reaction | type | ΔH (kJ/mol) |
| --- | --- | --- |
| CCC[SiH2][N+](=O)[O-] + C (methane) → CC (ethane) + CC[SiH2][N+](=O)[O-] | exchange of groups with methane | 13 |
| CNC(=O)CC(N)=O + C (methane) → CCC(N)=O + CNC=O | exchange of groups with methane | 45 |
| C#CCN=CCSC + [H][H] (hydrogen) → C#CCNCCSC | hydrogenation of the C=N bond | -92 |
| O=C1CC(F)CCN1O + ClCl (chlorine) → O=C1CC(F)CC(Cl)N1O + Cl (hydrogen chloride) | chlorination of a saturated carbon | -124 |
| COC(C)(OC)C(F)F + ClCl (chlorine) → COC(CCl)(OC)C(F)F + Cl (hydrogen chloride) | chlorination of a saturated carbon | -106 |
| CCC1CN(F)CCO1 + ClCl (chlorine) → CCC1CN(F)CC(Cl)O1 + Cl (hydrogen chloride) | chlorination of a saturated carbon | -130 |
| NC(=O)n1cccn1 + O[N+](=O)[O-] (nitric acid) → NC(=O)n1cc([N+](=O)[O-])cn1 + O (water) | nitration of the aromatic ring with nitric acid | -109 |
| [C-]#[N+]CC=O + ClCl (chlorine) → [C-]#[N+]C(Cl)C=O + Cl (hydrogen chloride) | chlorination of a saturated carbon | -96 |
| Nc1cncnn1 + ClCl (chlorine) → Nc1cnc(Cl)nn1 + Cl (hydrogen chloride) | chlorination of the aromatic ring | -116 |
| O=COc1ncccn1 + ClCl (chlorine) → O=COc1ncc(Cl)cn1 + Cl (hydrogen chloride) | chlorination of the aromatic ring | -111 |
| O=C=C(CF)CCO + ClCl (chlorine) → O=C=C(CF)C(Cl)CO + Cl (hydrogen chloride) | chlorination of a saturated carbon | -128 |
| CC(=O)OCC#CCF + C (methane) → C#CCF (fluoromethylacetylene) + CCOC(C)=O (ethyl acetate) | exchange of groups with methane | 11 |